Acidities of CS(=O)(=O)N1CCN(C2CC2)CC1 (computed, isolated molecules, 298.15 K, ±0.02 eV)

ion formed: atom | deprotonation enthalpy (eV)
- [CH2-]S(=O)(=O)N1CCN(C2CC2)CC1: C | 15.844